## Tautomeric equilibria, computed (gas phase, 298.15 K, ±0.5 kcal/mol)

tautomer A: tautomer B | ΔH (A to B) (kcal/mol) | ΔG (A to B) (kcal/mol) | B at equilibrium (%)
CSCNC(O)=NCC#N: CSCNC(=O)NCC#N | -16.5 | -17.0 | >99
CSCN=C(O)NCC#N: CSCNC(=O)NCC#N | -12.6 | -13.3 | >99
CSCNC(=O)NC=C(O)O: CSCNC(=O)NCC(=O)O | -21.3 | -21.9 | >99
CSCNC(O)=NCC(=O)O: CSCNC(=O)NCC(=O)O | -16.2 | -16.6 | >99
CSCNC(O)=NC=C(O)O: CSCNC(=O)NCC(=O)O | -37.0 | -36.7 | >99
CSCN=C(O)NC=C(O)O: CSCNC(=O)NCC(=O)O | -32.4 | -33.5 | >99
CSCN=C(O)NCC(C)(C)C: CSCNC(=O)NCC(C)(C)C | -14.1 | -14.4 | >99
CSCNC(O)=NCC(C)(C)C: CSCNC(=O)NCC(C)(C)C | -18.1 | -17.9 | >99
CSCNC(O)=NCC(C)C: CSCNC(=O)NCC(C)C | -17.9 | -17.9 | >99
CSCN=C(O)NCC(C)C: CSCNC(=O)NCC(C)C | -14.6 | -14.8 | >99
CSCNC(O)=NCC(F)(F)F: CSCNC(=O)NCC(F)(F)F | -16.5 | -17.3 | >99
CSCN=C(O)NCC(F)(F)F: CSCNC(=O)NCC(F)(F)F | -13.8 | -14.5 | >99
CSCN=C(O)NCC1CC1: CSCNC(=O)NCC1CC1 | -14.1 | -14.5 | >99
CSCNC(O)=NCC1CC1: CSCNC(=O)NCC1CC1 | -18.4 | -18.5 | >99
CSCNC(O)=NCCc1ccccc1: CSCNC(=O)NCCc1ccccc1 | -17.5 | -17.8 | >99
CSCN=C(O)NCCc1ccccc1: CSCNC(=O)NCCc1ccccc1 | -14.8 | -15.0 | >99
CSCN=C(O)NCCl: CSCNC(=O)NCCl | -12.7 | -12.9 | >99
CSCNC(O)=NCCl: CSCNC(=O)NCCl | -14.2 | -14.2 | >99
CSCN=C(O)NCF: CSCNC(=O)NCF | -13.6 | -14.0 | >99
CSCNC(O)=NCF: CSCNC(=O)NCF | -16.1 | -16.1 | >99
CSCN=C(O)NCN(C)C: CSCNC(=O)NCN(C)C | -16.5 | -16.4 | >99
CSCNC(O)=NCN(C)C: CSCNC(=O)NCN(C)C | -12.4 | -12.9 | >99
CSCN=C(O)NCO: CSCNC(=O)NCO | -16.6 | -16.8 | >99
CSCNC(O)=NCO: CSCNC(=O)NCO | -16.3 | -16.5 | >99
CSCN=C(O)NCS: CSCNC(=O)NCS | -13.2 | -13.8 | >99
CSCNC(O)=NCS: CSCNC(=O)NCS | -16.6 | -17.1 | >99